Calculated conformers of CC(C)(C)CC(=O)C(C)(C)C (isolated molecules, atoms numbered as in the SMILES, hydrogens last, ±0.4 kJ/mol):

| conformer | shape | energy above the lowest (kJ/mol) |
| --- | --- | --- |
| 1 | C1-C2-C5-C6 67°; C2-C5-C6-O7 -18°; C5-C6-C8-C9 165° | 0.00 |
| 2 | C1-C2-C5-C6 -53°; C2-C5-C6-O7 -26°; C5-C6-C8-C9 168° | 0.20 |